Relaxed molecules: calculated positions (Å); atoms in the order of the SMILES, hydrogens last

## Cl/C=C/C=C/C=C\Br

atom x y z
Cl1 3.305 -3.046 -0.731
C2 2.380 -1.613 -0.942
C3 1.312 -1.323 -0.189
C4 0.545 -0.115 -0.385
C5 -0.540 0.199 0.350
C6 -1.298 1.409 0.135
C7 -2.392 1.795 0.802
Br8 -3.176 0.801 2.194
H9 2.736 -0.973 -1.735
H10 1.005 -2.009 0.590
H11 0.870 0.560 -1.169
H12 -0.871 -0.471 1.133
H13 -0.956 2.077 -0.647
H14 -2.918 2.711 0.592

## O=C(/C=C/[C@@H]1CO1)CCCl

atom x y z
O1 1.775 -1.679 -1.313
C2 1.136 -0.892 -0.641
C3 -0.340 -0.973 -0.612
C4 -1.129 -0.147 0.084
C5 -2.594 -0.244 0.077
C6 -3.420 0.958 0.234
O7 -3.237 0.058 1.322
C8 1.829 0.177 0.179
C9 3.330 0.095 0.025
Cl10 4.112 1.372 0.998
H11 -0.758 -1.771 -1.214
H12 -0.713 0.643 0.697
H13 -3.019 -1.091 -0.451
H14 -4.414 0.970 -0.193
H15 -2.933 1.919 0.348
H16 1.550 0.066 1.228
H17 1.472 1.161 -0.134
H18 3.636 0.241 -1.005
H19 3.716 -0.857 0.372